Tautomeric equilibria, calculated (gas phase, 298.15 K, ±1.5 kJ/mol):

tautomer A,tautomer B,ΔH (A to B) (kJ/mol),ΔG (A to B) (kJ/mol),B at equilibrium (%)
[O-][N+](O)=CCCCl,O=[N+]([O-])CCCCl,-47.8,-47.0,>99
C=C(O)OC(C)CF,CC(=O)OC(C)CF,-112.2,-114.4,>99
[O-][N+](O)=C=C(O)CBr,O=C(CBr)C[N+](=O)[O-],-189.2,-187.3,>99
[O-][N+](O)=CC(O)=CBr,O=C(CBr)C[N+](=O)[O-],-52.8,-55.6,>99
O=[N+]([O-])CC(O)=CBr,O=C(CBr)C[N+](=O)[O-],-24.1,-25.0,>99
O=C(C=[N+]([O-])O)CBr,O=C(CBr)C[N+](=O)[O-],-14.2,-18.2,>99
CC(O)=COS(C)(=O)=O,CC(=O)COS(C)(=O)=O,-36.0,-36.9,>99
C=C(O)COS(C)(=O)=O,CC(=O)COS(C)(=O)=O,-41.7,-45.0,>99
COc1ccc[nH]c1=S,COc1cccnc1S,-11.5,-13.1,>99
NCCOC(O)=NCF,NCCOC(=O)NCF,-76.7,-76.4,>99
S=CC=CCS,SC=C=CCS,68.5,65.0,<1
CC#CC=C(N)O,CC#CCC(N)=O,-68.7,-70.4,>99
CC#CCC(=N)O,CC#CCC(N)=O,-48.6,-50.4,>99
COCN(C)C(O)=CS,COCN(C)C(=O)CS,-72.4,-75.5,>99
COCN(C)C(O)C=S,COCN(C)C(=O)CS,-111.8,-114.2,>99
N#CCC(CN)=C(O)O,N#CCC(CN)C(=O)O,-78.2,-76.2,>99
OC1=C(C2CO2)CC1,O=C1CCC1C1CO1,-48.8,-50.0,>99
OC1=CCC1C1CO1,O=C1CCC1C1CO1,-55.0,-57.7,>99